**Computed bond lengths and angles (gas phase, atoms numbered as in the SMILES, hydrogens last)**

**CCO[C@]1(NC(=O)[C@H]2C[C@H]2OC)C[C@H]2[C@H](S[C@@H](S)O[C@H]2Cl)[C@H](F)C1**

bond	length (Å)
C1-C2	1.510
C2-O3	1.422
O3-C4	1.426
C4-N5	1.463
N5-C6	1.351
C6=O7	1.221
C6-C8	1.503
C8-C9	1.504
C9-C10	1.497
C10-O11	1.388
O11-C12	1.415
C4-C13	1.530
C13-C14	1.525
C14-C15	1.536
C15-S16	1.827
S16-C17	1.810
C17-S18	1.791
C17-O19	1.412
O19-C20	1.408
C20-Cl21	1.775
C15-C22	1.521
C22-F23	1.396
C22-C24	1.517
C24-C4	1.533
C10-C8	1.502
C20-C14	1.521

angle	value (degrees)
C1-C2-O3	107.0
C2-O3-C4	118.3
O3-C4-N5	98.8
O3-C4-C13	111.1
O3-C4-C24	108.8
N5-C4-C13	111.7
N5-C4-C24	113.2
C13-C4-C24	112.5
C4-N5-C6	129.3
N5-C6-O7	124.5
N5-C6-C8	112.8
O7-C6-C8	122.7
C6-C8-C9	116.3
C6-C8-C10	114.8

**CCO[C@]1(NC(=O)[C@H]2C[C@@H]2OC)C[C@@H]2[C@H](S[C@@H](S)O[C@@H]2Cl)[C@@H](F)C1**

bond	length (Å)
C1-C2	1.510
C2-O3	1.419
O3-C4	1.415
C4-N5	1.450
N5-C6	1.370
C6=O7	1.218
C6-C8	1.484
C8-C9	1.520
C9-C10	1.472
C10-O11	1.384
O11-C12	1.414
C4-C13	1.526
C13-C14	1.525
C14-C15	1.525
C15-S16	1.818
S16-C17	1.807
C17-S18	1.789
C17-O19	1.415
O19-C20	1.389
C20-Cl21	1.819
C15-C22	1.516
C22-F23	1.389
C22-C24	1.514
C24-C4	1.530
C10-C8	1.519
C20-C14	1.521

angle	value (degrees)
C1-C2-O3	107.2
C2-O3-C4	116.9
O3-C4-N5	112.2
O3-C4-C13	105.2
O3-C4-C24	111.6
N5-C4-C13	111.6
N5-C4-C24	107.0
C13-C4-C24	109.3
C4-N5-C6	125.3
N5-C6-O7	123.5
N5-C6-C8	114.5
O7-C6-C8	122.0
C6-C8-C9	117.1
C6-C8-C10	116.7

**O=C(c1cccc(Cl)c1)c1nnsn1**

bond	length (Å)
O1=C2	1.211
C2-C3	1.488
C3:C4	1.397
C4:C5	1.385
C5:C6	1.392
C6:C7	1.388
C7-Cl8	1.729
C7:C9	1.388
C2-C10	1.506
C10:N11	1.368
N11:N12	1.296
N12:S13	1.654
S13:N14	1.608
C9:C3	1.395
N14:C10	1.322

angle	value (degrees)
O1-C2-C3	122.0
O1-C2-C10	118.0
C3-C2-C10	120.0
C2-C3-C4	117.1
C2-C3-C9	122.7
C4-C3-C9	120.1
C3-C4-C5	120.0
C4-C5-C6	120.4
C5-C6-C7	119.2
C6-C7-Cl8	119.4
C6-C7-C9	121.4
Cl8-C7-C9	119.2
C7-C9-C3	119.0
C2-C10-N11	122.3